## Geometry of C[Si](C)(C)C[C@](N)(O)CC#N, C7H16N2OSi (computed, isolated molecules, Å, at the energy minimum)

Rotational constants (GHz): 1.977, 0.476, 0.473

27
C[Si](C)(C)C[C@](N)(O)CC#N C7H16N2OSi
C -0.66 -1.60 1.97
Si -0.59 -1.35 0.12
C -2.04 -2.20 -0.68
C 1.00 -2.09 -0.54
C -0.77 0.48 -0.30
C 0.46 1.37 -0.16
N 1.36 1.16 -1.26
O 1.02 1.07 1.12
C 0.04 2.86 -0.19
C 1.21 3.72 -0.02
N 2.19 4.32 0.13
H -1.59 -1.19 2.38
H 0.17 -1.09 2.46
H -0.62 -2.66 2.22
H -2.00 -2.12 -1.77
H -2.06 -3.27 -0.43
H -2.99 -1.77 -0.35
H 1.09 -1.97 -1.62
H 1.88 -1.67 -0.06
H 1.01 -3.17 -0.34
H -1.14 0.58 -1.32
H -1.55 0.86 0.36
H 2.17 1.76 -1.20
H 1.69 0.20 -1.27
H 1.81 1.62 1.24
H -0.45 3.09 -1.13
H -0.65 3.04 0.63